Bond dissociation enthalpy by substituent, calculated (gas phase, 298.15 K, ±1.9 kJ/mol)

| substituent | molecule | product | bond dissociation enthalpy (kJ/mol) |
| --- | --- | --- | --- |
| ethynyl | C#CCc1cccc(CCO)c1 | C#C[CH]c1cccc(CCO)c1 + [H] | 332 |
| H | Cc1cccc(CCO)c1 | [CH2]c1cccc(CCO)c1 + [H] | 375 |
| hydroxy | OCCc1cccc(CO)c1 | O[CH]c1cccc(CCO)c1 + [H] | 347 |
| 4-aminophenyl | Nc1ccc(Cc2cccc(CCO)c2)cc1 | Nc1ccc([CH]c2cccc(CCO)c2)cc1 + [H] | 345 |
| isopropenyl | C=C(C)Cc1cccc(CCO)c1 | C=C(C)[CH]c1cccc(CCO)c1 + [H] | 346 |
| fluoro | OCCc1cccc(CF)c1 | OCCc1cccc([CH]F)c1 + [H] | 365 |
| carboxymethyl | O=C(O)CCc1cccc(CCO)c1 | O=C(O)C[CH]c1cccc(CCO)c1 + [H] | 369 |
| amino | NCc1cccc(CCO)c1 | N[CH]c1cccc(CCO)c1 + [H] | 334 |
| 2-thienyl | OCCc1cccc(Cc2cccs2)c1 | OCCc1cccc([CH]c2cccs2)c1 + [H] | 333 |

| substituent | molecule | product | bond dissociation enthalpy (kJ/mol) |
| --- | --- | --- | --- |
| amino | CC(N)CN | C[CH]N + [CH2]N | 321 |
| H | CC(C)N | [CH3] + C[CH]N | 348 |
| trifluoromethyl | CC(N)CC(F)(F)F | C[CH]N + [CH2]C(F)(F)F | 360 |
| hydroxymethyl | CC(N)CCO | C[CH]N + [CH2]CO | 358 |
| methylsulfonyl | CC(N)CS(C)(=O)=O | C[CH]N + [CH2]S(C)(=O)=O | 364 |
| cyanomethyl | CC(N)CCC#N | C[CH]N + [CH2]CC#N | 355 |
| vinyl | C=CCC(C)N | [CH2]C=C + C[CH]N | 287 |
| 2-hydroxyethyl | CC(N)CCCO | C[CH]N + [CH2]CCO | 352 |
| fluoromethyl | CC(N)CCF | C[CH]N + [CH2]CF | 350 |
| isopropyl | CC(C)CC(C)N | [CH2]C(C)C + C[CH]N | 344 |
| methoxy | COCC(C)N | [CH2]OC + C[CH]N | 339 |
| methyl | CCC(C)N | [CH2]C + C[CH]N | 343 |
| trimethylsilyl | CC(N)C[Si](C)(C)C | C[CH]N + [CH2][Si](C)(C)C | 335 |
| cyano | CC(N)CC#N | C[CH]N + [CH2]C#N | 325 |
| chloro | CC(N)CCl | C[CH]N + [CH2]Cl | 347 |
| acetoxy | CC(=O)OCC(C)N | [CH2]OC(C)=O + C[CH]N | 349 |
| methoxymethyl | COCCC(C)N | [CH2]COC + C[CH]N | 349 |
| carboxymethyl | CC(N)CCC(=O)O | C[CH]N + [CH2]CC(=O)O | 347 |

| substituent | molecule | product | bond dissociation enthalpy (kJ/mol) |
| --- | --- | --- | --- |
| methoxy | COCC#CC1CO1 | [CH2]OC + [C]#CC1CO1 | 502 |
| 2-hydroxyethyl | OCCCC#CC1CO1 | [CH2]CCO + [C]#CC1CO1 | 529 |
| fluoromethyl | FCCC#CC1CO1 | [CH2]CF + [C]#CC1CO1 | 527 |
| H | CC#CC1CO1 | [CH3] + [C]#CC1CO1 | 529 |
| chloromethyl | ClCCC#CC1CO1 | [CH2]CCl + [C]#CC1CO1 | 522 |
| amino | NCC#CC1CO1 | [CH2]N + [C]#CC1CO1 | 491 |
| carbamoyl | NC(=O)CC#CC1CO1 | [CH2]C(N)=O + [C]#CC1CO1 | 515 |